Tautomers, computed (isolated molecules, 298.15 K, ±0.4 to 0.9 kcal/mol):

| tautomer A | tautomer B | ΔH (A to B) (kcal/mol) | ΔG (A to B) (kcal/mol) |
| --- | --- | --- | --- |
| N=C(O)CN=CCF | NC(=O)CN=CCF | -12.4 | -12.7 |
| NC(O)=CN=CCF | NC(=O)CN=CCF | -16.2 | -16.8 |
| C[Si](C)(C)C=C(N)S | C[Si](C)(C)CC(N)=S | -15.1 | -14.8 |
| C[Si](C)(C)CC(=N)S | C[Si](C)(C)CC(N)=S | -9.6 | -9.6 |
| C=C(O)OCOC(=O)NC=CO | CC(=O)OCOC(=O)NCC=O | -30.6 | -30.8 |
| C=C(O)OCOC(O)=NCC=O | CC(=O)OCOC(=O)NCC=O | -43.1 | -43.4 |
| CC(=O)OCOC(=O)NC=CO | CC(=O)OCOC(=O)NCC=O | -5.2 | -3.9 |
| C=C(O)OCOC(O)=NC=CO | CC(=O)OCOC(=O)NCC=O | -47.0 | -47.1 |
| C#CC1=NN=CNC1=C(C)Cc1ccccc1 | C#Cc1nncnc1C(C)Cc1ccccc1 | -17.0 | -16.4 |
| C#CC1=NNC=NC1=C(C)Cc1ccccc1 | C#Cc1nncnc1C(C)Cc1ccccc1 | -9.3 | -9.1 |
| CCC=CCC(O)=CCl | CCCC=CC(=O)CCl | -7.6 | -7.9 |
| CCC=CCC(=O)CCl | CCCC=CC(=O)CCl | -1.4 | -1.4 |
| CCCC=CC(O)=CCl | CCCC=CC(=O)CCl | -4.8 | -5.3 |
| CCC=CC=C(O)CCl | CCCC=CC(=O)CCl | -5.1 | -5.4 |
| CCCC(=CO)CC=O | CCCC(C=O)CC=O | -6.9 | -7.8 |
| CCCC(C=CO)=CO | CCCC(C=O)CC=O | -10.0 | -10.8 |
| CCCC(C=O)C=CO | CCCC(C=O)CC=O | -8.0 | -9.1 |
| NC(O)=CCCC=[N+]([O-])O | NC(=O)CCCC[N+](=O)[O-] | -32.0 | -32.6 |
| NC(O)=CCCC[N+](=O)[O-] | NC(=O)CCCC[N+](=O)[O-] | -20.1 | -20.9 |
| N=C(O)CCCC[N+](=O)[O-] | NC(=O)CCCC[N+](=O)[O-] | -12.3 | -12.7 |
| NC(=O)CCCC=[N+]([O-])O | NC(=O)CCCC[N+](=O)[O-] | -9.1 | -9.7 |
| CCC(CN)CC=C(O)O | CCC(CN)CCC(=O)O | -20.2 | -21.4 |
| O=C(C=NC(C=NO)c1ccccc1NO)C1NN=NO1 | O=C(CNC(C=NO)c1ccccc1NO)c1nnno1 | -19.4 | -19.8 |
| ON=CC(NC=C(O)c1nnno1)c1ccccc1NO | O=C(CNC(C=NO)c1ccccc1NO)c1nnno1 | 1.2 | 0.8 |
| O=NCC(N=CC(O)=C1NN=NO1)c1ccccc1NO | O=C(CNC(C=NO)c1ccccc1NO)c1nnno1 | -30.0 | -28.4 |
| ON=CC(N=CC(O)=C1NN=NO1)c1ccccc1NO | O=C(CNC(C=NO)c1ccccc1NO)c1nnno1 | -16.4 | -15.7 |
| N=C(O)COC(=O)C(O)C(N)=O | NC(=O)COC(=O)C(O)C(N)=O | -14.5 | -14.5 |
| N=C(O)COC(O)C(=O)C(=N)O | NC(=O)COC(=O)C(O)C(N)=O | -44.7 | -44.5 |
| N=C(O)COC(=O)C(O)C(=N)O | NC(=O)COC(=O)C(O)C(N)=O | -28.4 | -28.5 |
| N=C(O)C(=O)C(O)OC=C(N)O | NC(=O)COC(=O)C(O)C(N)=O | -57.0 | -56.6 |